Computed bond dissociation enthalpies (gas phase, 298.15 K, some bonds left out, from a machine-learned potential, ±0.5 kcal/mol):

NC(=O)N(CCO)C(=O)O:

bond: radicals formed, bond dissociation enthalpy (kcal/mol)
C-N: [NH2] + O=[C]N(CCO)C(=O)O, 103.9
C-N: N[C]=O + O=C(O)[N]CCO, 100.5
C-N: NC(=O)[N]C(=O)O + [CH2]CO, 102.2
C-C: [CH2]N(C(N)=O)C(=O)O + [CH2]O, 86.9
C-O: [CH2]CN(C(N)=O)C(=O)O + [OH], 98.2
C-N: NC(=O)[N]CCO + O=[C]O, 101.7
C-O: NC(=O)N([C]=O)CCO + [OH], 110.7
N-H: [NH]C(=O)N(CCO)C(=O)O + [H], 113.0
C-H: NC(=O)N([CH]CO)C(=O)O + [H], 99.7
C-H: NC(=O)N(C[CH]O)C(=O)O + [H], 93.9
O-H: NC(=O)N(CC[O])C(=O)O + [H], 106.5
O-H: NC(=O)N(CCO)C([O])=O + [H], 112.4

CC(C)(C)CSCc1ccccc1:

C-C: [CH3] + C[C](C)CSCc1ccccc1, 85.5
C-C: C[C](C)C + [CH2]SCc1ccccc1, 80.1
C-S: [CH2]C(C)(C)C + [S]Cc1ccccc1, 75.8
C-S: CC(C)(C)C[S] + [CH2]c1ccccc1, 61.5
C-C: [CH2]SCC(C)(C)C + [c]1ccccc1, 96.0
C-H: [CH2]C(C)(C)CSCc1ccccc1 + [H], 102.6
C-H: CC(C)(C)[CH]SCc1ccccc1 + [H], 93.6
C-H: CC(C)(C)CS[CH]c1ccccc1 + [H], 83.4
C-H: CC(C)(C)CSCc1[c]cccc1 + [H], 112.6
C-H: CC(C)(C)CSCc1c[c]ccc1 + [H], 112.5
C-H: CC(C)(C)CSCc1cc[c]cc1 + [H], 112.9

CC(=O)ON=CCCO:

C-C: [CH3] + O=[C]ON=CCCO, 92.8
C-O: C[C]=O + [O]N=CCCO, 75.5
N-O: CC([O])=O + [N]=CCCO, 51.4
C-C: [CH]=NOC(C)=O + [CH2]CO, 99.8
C-C: [CH2]C=NOC(C)=O + [CH2]O, 75.6
C-O: [CH2]CC=NOC(C)=O + [OH], 97.0
C-H: [CH2]C(=O)ON=CCCO + [H], 98.5
C-H: CC(=O)ON=C[CH]CO + [H], 88.4
C-H: CC(=O)ON=CC[CH]O + [H], 95.4
O-H: CC(=O)ON=CCC[O] + [H], 107.9

CC(F)CCC(F)(F)F:

C-C: [CH3] + F[CH]CCC(F)(F)F, 92.9
C-F: C[CH]CCC(F)(F)F + [F], 115.3
C-C: C[CH]F + [CH2]CC(F)(F)F, 92.1
C-C: [CH2]C(C)F + [CH2]C(F)(F)F, 94.4
C-C: [CH2]CC(C)F + F[C](F)F, 101.7
C-F: CC(F)CC[C](F)F + [F], 127.9
C-H: [CH2]C(F)CCC(F)(F)F + [H], 103.4
C-H: C[C](F)CCC(F)(F)F + [H], 98.5
C-H: CC(F)[CH]CC(F)(F)F + [H], 101.2
C-H: CC(F)C[CH]C(F)(F)F + [H], 102.5

COCOC(=O)OCOC:

C-O: [CH3] + COCOC(=O)OC[O], 82.4
C-O: C[O] + [CH2]OC(=O)OCOC, 89.2
C-O: [CH2]OC + COCOC([O])=O, 89.8
C-O: COC[O] + COCO[C]=O, 98.0
C-H: [CH2]OCOC(=O)OCOC + [H], 97.8
C-H: CO[CH]OC(=O)OCOC + [H], 98.7

CC(C)c1cnc(N(C)C)cn1:

C-C: [CH3] + C[CH]c1cnc(N(C)C)cn1, 76.0
C-C: C[CH]C + CN(C)c1cn[c]cn1, 99.5
C-N: CC(C)c1cn[c]cn1 + C[N]C, 95.8
C-N: C[N]c1cnc(C(C)C)cn1 + [CH3], 72.7
C-H: [CH2]C(C)c1cnc(N(C)C)cn1 + [H], 102.4
C-H: C[C](C)c1cnc(N(C)C)cn1 + [H], 86.0
C-H: CC(C)c1[c]nc(N(C)C)cn1 + [H], 106.5
C-H: [CH2]N(C)c1cnc(C(C)C)cn1 + [H], 90.7
C-H: CC(C)c1cnc(N(C)C)[c]n1 + [H], 103.4